Conformers, computed (isolated molecules, atoms numbered as in the SMILES, hydrogens last, from a machine-learned potential, ±0.1 kcal/mol):

C#C[C@@H]1CCC[C@H](SC)S1:

conformer: shape, relative energy (kcal/mol)
1: C6-C7-S8-C9 168°; C2 on C3 equatorial; S8 on C7 equatorial, 0.00
2: C6-C7-S8-C9 -56°; C2 on C3 equatorial; S8 on C7 equatorial, 0.44
3: C6-C7-S8-C9 -178°; C2 on C3 axial; S8 on C7 axial, 1.01
4: C6-C7-S8-C9 79°; C2 on C3 equatorial; S8 on C7 equatorial, 2.14
5: C6-C7-S8-C9 70°; C2 on C3 axial; S8 on C7 axial, 2.39

C#C[C@@H]1CCC[C@@H]([Si](C)(C)C)[C@@H]1OC(=O)c1c[nH]cc1C(N)=O:

1: C6-C7-Si8-C9 82°; C7-C12-O13-C14 154°; C12-O13-C14-O15 -4°; O13-C14-C16-C17 -9°; C19-C20-C21-N22 -178°; C2 on C3 axial; Si8 on C7 equatorial; O13 on C12 equatorial; hydrogen bond N22-H···O15 1.84 Å, 0.00
2: C6-C7-Si8-C9 -39°; C7-C12-O13-C14 151°; C12-O13-C14-O15 1°; O13-C14-C16-C17 165°; C19-C20-C21-N22 162°; C2 on C3 axial; Si8 on C7 equatorial; O13 on C12 equatorial, 2.34
3: C6-C7-Si8-C9 -166°; C7-C12-O13-C14 81°; C12-O13-C14-O15 -2°; O13-C14-C16-C17 -5°; C19-C20-C21-N22 -179°; hydrogen bond N22-H···O15 1.83 Å, 5.70

C#C[C@@H]1CCC[C@H]([Si](C)(C)C)[C@H]1OC(=O)c1c[nH]cc1C(N)=O:

1: C6-C7-Si8-C9 44°; C7-C12-O13-C14 -131°; C12-O13-C14-O15 7°; O13-C14-C16-C17 1°; C19-C20-C21-N22 179°; C2 on C3 equatorial; Si8 on C7 equatorial; O13 on C12 equatorial; hydrogen bond N22-H···O15 1.82 Å, 0.00
2: C6-C7-Si8-C9 -79°; C7-C12-O13-C14 68°; C12-O13-C14-O15 -4°; O13-C14-C16-C17 -6°; C19-C20-C21-N22 -178°; C2 on C3 equatorial; Si8 on C7 equatorial; O13 on C12 equatorial; hydrogen bond N22-H···O15 1.83 Å, 1.48
3: C6-C7-Si8-C9 -163°; C7-C12-O13-C14 -155°; C12-O13-C14-O15 -1°; O13-C14-C16-C17 1°; C19-C20-C21-N22 179°; C2 on C3 axial; Si8 on C7 axial; O13 on C12 axial; hydrogen bond N22-H···O15 1.83 Å, 2.92
4: C6-C7-Si8-C9 52°; C7-C12-O13-C14 -122°; C12-O13-C14-O15 5°; O13-C14-C16-C17 176°; C19-C20-C21-N22 177°; C2 on C3 equatorial; Si8 on C7 equatorial; O13 on C12 equatorial, 3.41

C#C[C@@H]1CCC[C@@]1(C)CC[C@@H](NN)c1ccnc(CN)c1:

1: C6-C7-C9-C10 179°; C7-C9-C10-C11 175°; C9-C10-C11-N12 173°; C10-C11-N12-N13 175°; C11-N12-N13-H39 -33°, 0.00
2: C6-C7-C9-C10 176°; C7-C9-C10-C11 -179°; C9-C10-C11-N12 177°; C10-C11-N12-N13 -168°; C11-N12-N13-H39 32°, 0.08
3: C6-C7-C9-C10 63°; C7-C9-C10-C11 178°; C9-C10-C11-N12 177°; C10-C11-N12-N13 -175°; C11-N12-N13-H39 158°, 0.17
4: C6-C7-C9-C10 175°; C7-C9-C10-C11 176°; C9-C10-C11-N12 68°; C10-C11-N12-N13 -169°; C11-N12-N13-H39 33°, 0.67
5: C6-C7-C9-C10 -62°; C7-C9-C10-C11 -175°; C9-C10-C11-N12 -61°; C10-C11-N12-N13 -173°; C11-N12-N13-H39 -84°, 0.76